Calculated isomers (gas phase, 298.15 K, ±1.1 kJ/mol)

C12H24N2O2:

| isomer | relative enthalpy (kJ/mol) |
| --- | --- |
| CO[C@H]1CO[C@@H]2[C@@H]1CCCNCN2C(C)C | 0 |
| CO[C@H]1CO[C@H]2[C@H]1CCCNCN2C(C)C | 8 |
| CO[C@H]1CO[C@@H]2[C@H]1CCCNCN2C(C)C | 10 |
| CO[C@H]1CO[C@H]2[C@@H]1CCCNCN2C(C)C | 12 |

C13H16N2O2:

| isomer | relative enthalpy (kJ/mol) |
| --- | --- |
| CC(=O)NC/C=C\c1cccc(NC(C)=O)c1 | 0 |
| CC(=O)NC/C=C/c1cccc(NC(C)=O)c1 | 10 |

C5H7BO5:

| isomer | relative enthalpy (kJ/mol) |
| --- | --- |
| O=CCC(=O)/C=C(\O)B(O)O | 0 |
| O=CCC(=O)/C=C(/O)B(O)O | 8 |